**Computed reaction enthalpies from bond strengths (isolated molecules, 298.15 K, bond dissociation enthalpies in kJ/mol, ±2 kJ/mol)**

CC(=O)OC1C=CCCC1C1CO1 + Cl → CC(=O)OC1C=CCC(Cl)C1C1CO1 + [H][H]
Broken: C-H in CC(=O)OC1C=CCCC1C1CO1 416.4, Cl-H in Cl 431.1
Formed: C-Cl in CC(=O)OC1C=CCC(Cl)C1C1CO1 354.4, H-H in [H][H] 435.4
ΔH = 847.5 - 789.8 = 57.7 kJ/mol